## Calculated conformers (isolated molecules, atoms numbered as in the SMILES, hydrogens last, ±0.4 kJ/mol)

### CS(=O)(=O)c1cc([N+](=O)[O-])[nH]n1

conformer	shape	ΔE (kJ/mol)
1	C1-S2-C5-C6 126°; C6-C7-N8-O9 0°	0.00
2	C1-S2-C5-C6 -178°; C6-C7-N8-O9 1°	2.90

17
CS(=O)(=O)c1cc([N+](=O)[O-])[nH]n1 conformer 1, 0.00 kJ/mol
C 2.392 -0.368 1.556
S 2.047 -0.301 -0.169
O 2.455 -1.537 -0.755
O 2.505 0.948 -0.696
C 0.287 -0.209 -0.213
C -0.475 0.767 -0.876
C -1.759 0.349 -0.631
N -3.025 0.893 -1.027
O -3.011 1.908 -1.699
O -4.020 0.283 -0.650
N -1.713 -0.770 0.120
N -0.463 -1.135 0.388
H 2.043 0.548 2.024
H 3.473 -0.455 1.636
H 1.904 -1.244 1.972
H -0.140 1.620 -1.435
H -2.501 -1.298 0.455

17
CS(=O)(=O)c1cc([N+](=O)[O-])[nH]n1 conformer 2, 2.90 kJ/mol
C 1.193 -1.340 -2.306
S -0.133 -0.215 -2.042
O 0.183 1.038 -2.656
O -1.370 -0.865 -2.347
C -0.094 0.034 -0.295
C -0.984 0.838 0.441
C -0.517 0.689 1.721
N -0.972 1.247 2.962
O -1.948 1.972 2.923
O -0.331 0.941 3.962
N 0.550 -0.135 1.703
N 0.828 -0.551 0.467
H 2.124 -0.875 -1.998
H 1.187 -1.525 -3.378
H 1.003 -2.254 -1.754
H -1.817 1.424 0.102
H 1.099 -0.424 2.495

### CC(=O)O[C@H](CCF)OC(F)(F)F

conformer	shape	ΔE (kJ/mol)
1	C1-C2-O4-C5 -175°; C2-O4-C5-C6 -98°; O4-C5-C6-C7 180°; C5-C6-C7-F8 -62°; O4-C5-O9-C10 -92°	0.00
2	C1-C2-O4-C5 180°; C2-O4-C5-C6 -103°; O4-C5-C6-C7 64°; C5-C6-C7-F8 -73°; O4-C5-O9-C10 -91°	0.75
3	C1-C2-O4-C5 175°; C2-O4-C5-C6 -79°; O4-C5-C6-C7 -48°; C5-C6-C7-F8 80°; O4-C5-O9-C10 -93°	3.24
4	C1-C2-O4-C5 -175°; C2-O4-C5-C6 -95°; O4-C5-C6-C7 180°; C5-C6-C7-F8 -177°; O4-C5-O9-C10 -92°	3.36
5	C1-C2-O4-C5 -176°; C2-O4-C5-C6 -157°; O4-C5-C6-C7 -59°; C5-C6-C7-F8 -180°; O4-C5-O9-C10 -142°	6.82

### NC(=O)c1ncoc1C#C/N=N/C1(Cl)CC1

conformer	shape	ΔE (kJ/mol)
1	H17-N1-C2-O3 1°; N1-C2-C4-N5 1°; N11-N12-C13-Cl14 0°	0.00
2	H17-N1-C2-O3 -179°; N1-C2-C4-N5 0°; N11-N12-C13-Cl14 180°	7.68
3	H17-N1-C2-O3 178°; N1-C2-C4-N5 -177°; N11-N12-C13-Cl14 -1°	13.70

### NC(=O)c1ncoc1C#C/N=N\C1(Cl)CC1

conformer	shape	ΔE (kJ/mol)
1	H17-N1-C2-O3 -179°; N1-C2-C4-N5 -3°; N11-N12-C13-Cl14 -66°	0.00
2	H17-N1-C2-O3 -1°; N1-C2-C4-N5 -1°; N11-N12-C13-Cl14 -180°	8.79
3	H17-N1-C2-O3 1°; N1-C2-C4-N5 0°; N11-N12-C13-Cl14 70°	10.46
4	H17-N1-C2-O3 180°; N1-C2-C4-N5 0°; N11-N12-C13-Cl14 -69°	10.46

### Cn1cnnc1S(=O)(=O)CCc1ccccc1C(=O)O

conformer	shape	ΔE (kJ/mol)
1	N5-C6-S7-O8 -70°; C6-S7-C10-C11 80°; S7-C10-C11-C12 -56°; C10-C11-C12-C13 111°; C16-C17-C18-O19 170°	0.00
2	N5-C6-S7-O8 90°; C6-S7-C10-C11 -81°; S7-C10-C11-C12 63°; C10-C11-C12-C13 -106°; C16-C17-C18-O19 -100°; hydrogen bond O20-H···N5 1.86 Å	6.16
3	N5-C6-S7-O8 160°; C6-S7-C10-C11 85°; S7-C10-C11-C12 -58°; C10-C11-C12-C13 -64°; C16-C17-C18-O19 -144°	7.52
4	N5-C6-S7-O8 158°; C6-S7-C10-C11 80°; S7-C10-C11-C12 -56°; C10-C11-C12-C13 108°; C16-C17-C18-O19 -3°	10.09
5	N5-C6-S7-O8 -124°; C6-S7-C10-C11 -73°; S7-C10-C11-C12 177°; C10-C11-C12-C13 -90°; C16-C17-C18-O19 -21°	10.70

### COC(=O)c1c[nH]cc1NS(=O)(=O)c1cc[nH]c1

conformer	shape	ΔE (kJ/mol)
1	C1-O2-C3-O4 0°; O2-C3-C5-C6 2°; C8-C9-N10-S11 -49°; C9-N10-S11-O12 -175°; N10-S11-C14-C15 -75°; hydrogen bond N10-H···O4 2.08 Å	0.00
2	C1-O2-C3-O4 0°; O2-C3-C5-C6 2°; C8-C9-N10-S11 -52°; C9-N10-S11-O12 -176°; N10-S11-C14-C15 81°; hydrogen bond N10-H···O4 2.09 Å	0.77
3	C1-O2-C3-O4 0°; O2-C3-C5-C6 -3°; C8-C9-N10-S11 55°; C9-N10-S11-O12 -54°; N10-S11-C14-C15 -81°; hydrogen bond N10-H···O4 2.10 Å	0.83
4	C1-O2-C3-O4 3°; O2-C3-C5-C6 -170°; C8-C9-N10-S11 -71°; C9-N10-S11-O12 59°; N10-S11-C14-C15 -80°	4.31
5	C1-O2-C3-O4 3°; O2-C3-C5-C6 -172°; C8-C9-N10-S11 -69°; C9-N10-S11-O12 -170°; N10-S11-C14-C15 -79°	4.33